Distorted molecules: calculated positions (Å) and forces (eV/Å, ±0.009); atoms in the order of the SMILES, hydrogens last

CS(=O)(=O)CC(F)=S

Energy above the relaxed shape: 0.207 eV

Positions:
C1 0.341 -1.215 1.122
S2 -0.571 -0.860 -0.352
O3 -1.916 -1.232 -0.138
O4 0.154 -1.297 -1.498
C5 -0.566 0.923 -0.383
C6 0.734 1.554 -0.721
F7 0.881 1.620 -2.006
S8 1.836 2.009 0.310
H9 -0.171 -0.832 1.983
H10 0.362 -2.365 1.158
H11 1.320 -0.801 1.053
H12 -0.976 1.304 0.588
H13 -1.344 1.163 -1.164

Forces:
C1 -0.416 -2.320 -0.427
S2 1.030 0.773 0.359
O3 -1.138 -0.480 0.099
O4 0.167 -0.275 -0.083
C5 -1.924 1.048 0.199
C6 -0.972 -0.827 0.544
F7 0.354 0.260 -1.503
S8 1.056 0.552 0.822
H9 -0.374 0.161 0.279
H10 0.109 1.753 0.011
H11 0.743 0.134 -0.122
H12 0.542 -0.499 -0.784
H13 0.825 -0.279 0.608

Bond to hydrogen, length, relaxed length, force on H away from its neighbour:
C1–H9 1.072 1.086 0.460
C1–H10 1.151 1.089 -1.750
C1–H11 1.065 1.085 0.743
C5–H12 1.121 1.087 -1.047
C5–H13 1.128 1.090 -1.049

C#C/C(O)=C\C(=O)Cc1ccc(N)cc1

Energy above the relaxed shape: 7.106 eV

Positions:
C1 0.522 0.121 5.096
C2 0.886 -0.084 3.779
C3 1.453 -0.639 2.666
O4 2.251 -1.682 2.700
C5 1.403 0.077 1.436
C6 0.792 1.304 1.344
O7 0.194 1.943 2.144
C8 0.680 1.873 -0.056
C9 -0.032 1.050 -1.038
C10 0.587 0.222 -2.068
C11 -0.214 -0.688 -2.871
C12 -1.370 -0.896 -2.702
N13 -2.124 -1.656 -3.492
C14 -2.128 -0.098 -1.747
C15 -1.429 0.702 -0.883
H16 -0.012 0.415 6.010
H17 2.189 -2.047 3.743
H18 1.869 -0.278 0.768
H19 0.178 2.815 -0.254
H20 1.639 2.070 -0.504
H21 1.820 0.382 -2.139
H22 0.435 -1.076 -3.776
H23 -1.522 -2.546 -4.011
H24 -2.846 -2.099 -3.249
H25 -3.220 -0.212 -1.459
H26 -2.003 1.296 -0.184

Forces:
C1 2.013 -1.429 -8.134
C2 -3.509 1.643 11.034
C3 0.481 3.088 -4.246
O4 0.151 -2.942 4.876
C5 -4.528 0.672 11.858
C6 -1.622 2.187 -3.736
O7 -1.215 1.076 3.743
C8 0.759 0.649 -2.240
C9 -0.434 -5.086 -2.485
C10 1.472 2.212 2.026
C11 17.850 3.216 -3.123
C12 -14.517 -0.152 3.747
N13 7.629 -2.329 -7.379
C14 -0.024 -0.651 1.587
C15 0.481 1.801 -0.429
H16 0.581 -0.151 -0.989
H17 0.390 1.209 -4.153
H18 6.127 -4.721 -9.380
H19 -0.117 0.596 1.652
H20 0.928 -0.151 0.016
H21 -3.521 -0.749 -0.351
H22 -1.702 0.143 1.857
H23 -1.835 3.642 1.725
H24 -7.232 -3.407 3.278
H25 1.424 -0.237 -1.085
H26 -0.031 -0.129 0.330

Bond to hydrogen, length, relaxed length, force on H away from its neighbour:
C1–H16 1.099 1.060 -1.146
O4–H17 1.107 0.961 -4.334
C5–H18 0.888 1.081 12.152
C8–H19 1.086 1.089 0.270
C8–H20 1.077 1.091 0.792
C10–H21 1.245 1.083 -3.562
C11–H22 1.179 1.082 -2.409
N13–H23 1.193 1.006 -4.392
N13–H24 0.881 1.006 8.542
C14–H25 1.135 1.082 -1.621
C15–H26 1.082 1.082 0.159